**Reaction energies (computed, isolated molecules, 298.15 K, ±0.6 kcal/mol)**

reaction: ΔH (kcal/mol), Gibbs energy of reaction (kcal/mol)
- NC(CB(O)O)[N+](=O)[O-] + 3 hydrogen ([H][H]) ⇌ NC(N)CB(O)O + 2 water (O): -102.6, -99.0
- NC(CB(O)O)[N+](=O)[O-] + chlorine (ClCl) ⇌ NC(Cl)(CB(O)O)[N+](=O)[O-] + hydrogen chloride (Cl): -26.0, -25.1
- NC(CB(O)O)[N+](=O)[O-] + methane (C) ⇌ CCB(O)O + NC[N+](=O)[O-]: 13.1, 9.8
- NC(CB(O)O)[N+](=O)[O-] + methane (C) ⇌ CB(O)O + CC(N)[N+](=O)[O-]: 4.5, 1.1
- O=Cc1ccsc1 + methane (C) ⇌ formaldehyde (C=O) + Cc1ccsc1: 12.5, 10.8
- O=Cc1ccsc1 + chlorine (ClCl) ⇌ O=Cc1cscc1Cl + hydrogen chloride (Cl): -25.9, -25.5
- O=Cc1ccsc1 + hydrogen ([H][H]) ⇌ OCc1ccsc1: -13.9, -5.7
- O=Cc1ccsc1 + hydroxylamine (NO) ⇌ ON=Cc1ccsc1 + water (O): -12.7, -11.4
- NCC(=O)NC[N+](=O)[O-] + water (O) ⇌ glycine (NCC(=O)O) + NC[N+](=O)[O-]: 6.0, 4.0
- NCC(=O)NC[N+](=O)[O-] + methane (C) ⇌ CC(=O)NC[N+](=O)[O-] + methylamine (CN): 6.6, 3.9
- NCC(=O)NC[N+](=O)[O-] + methane (C) ⇌ ethylamine (CCN) + O=CNC[N+](=O)[O-]: 12.2, 9.9
- NCC(=O)NC[N+](=O)[O-] + 3 hydrogen ([H][H]) ⇌ NCNC(=O)CN + 2 water (O): -105.7, -102.2
- CC#Cc1cc[nH]n1 + chlorine (ClCl) ⇌ CC#Cc1cc(Cl)[nH]n1 + hydrogen chloride (Cl): -26.1, -25.7
- CC#Cc1cc[nH]n1 + nitric acid (O[N+](=O)[O-]) ⇌ CC#Cc1n[nH]cc1[N+](=O)[O-] + water (O): -25.9, -24.6
- CC#Cc1cc[nH]n1 + chlorine (ClCl) ⇌ ClCC#Cc1cc[nH]n1 + hydrogen chloride (Cl): -23.9, -23.1
- CC#Cc1cc[nH]n1 + hydrogen ([H][H]) ⇌ CC=Cc1cc[nH]n1: -41.2, -31.6
- CC#CC=CCOO + bromine (BrBr) ⇌ CC#CC(Br)C(Br)COO: -23.9, -12.6
- CC#CC=CCOO + hydrogen chloride (Cl) ⇌ CC#CC(Cl)CCOO: -10.4, -0.8
- CC#CC=CCOO + chlorine (ClCl) ⇌ CC#CC=CC(Cl)OO + hydrogen chloride (Cl): -32.7, -32.8
- CC#CC=CCOO + methane (C) ⇌ C=CC#CC + CCOO: 4.5, 1.3
- C#CCC=CC=CC=C + hydrogen ([H][H]) ⇌ C=CC=CC=CCC=C: -40.3, -31.5
- C#CCC=CC=CC=C + bromine (BrBr) ⇌ C#CCC(Br)C(Br)C=CC=C: -24.2, -12.3
- C#CCC=CC=CC=C + hydrogen ([H][H]) ⇌ C#CCCCC=CC=C: -24.0, -15.4
- C#CCC=CC=CC=C + bromine (BrBr) ⇌ C#CCC=CC=CC(Br)CBr: -24.9, -13.4